Conformers (computed, gas phase, atoms numbered as in the SMILES, hydrogens last, from a machine-learned potential, ±0.1 kcal/mol):

COCOC(=O)/C=C\CCO

conformer: shape | relative energy (kcal/mol)
- 1: C1-O2-C3-O4 70°; O2-C3-O4-C5 -180°; C3-O4-C5-O6 0°; O4-C5-C7-C8 -158°; C7-C8-C9-C10 -96°; hydrogen bond O11-H···O6 1.99 Å | 0.00
- 2: C1-O2-C3-O4 -67°; O2-C3-O4-C5 -85°; C3-O4-C5-O6 -3°; O4-C5-C7-C8 -172°; C7-C8-C9-C10 -85° | 1.42
- 3: C1-O2-C3-O4 68°; O2-C3-O4-C5 86°; C3-O4-C5-O6 4°; O4-C5-C7-C8 -169°; C7-C8-C9-C10 -94° | 1.62
- 4: C1-O2-C3-O4 71°; O2-C3-O4-C5 177°; C3-O4-C5-O6 0°; O4-C5-C7-C8 171°; C7-C8-C9-C10 85° | 1.89
- 5: C1-O2-C3-O4 70°; O2-C3-O4-C5 178°; C3-O4-C5-O6 0°; O4-C5-C7-C8 -175°; C7-C8-C9-C10 -119° | 2.12

COCOC(=O)/C=C\OC(C)=O

- 1: C1-O2-C3-O4 74°; O2-C3-O4-C5 -102°; C3-O4-C5-O6 -1°; O4-C5-C7-C8 -179°; C7-C8-O9-C10 -179° | 0.00
- 2: C1-O2-C3-O4 -70°; O2-C3-O4-C5 -178°; C3-O4-C5-O6 0°; O4-C5-C7-C8 179°; C7-C8-O9-C10 -179° | 0.57
- 3: C1-O2-C3-O4 70°; O2-C3-O4-C5 -180°; C3-O4-C5-O6 0°; O4-C5-C7-C8 179°; C7-C8-O9-C10 -179° | 0.59
- 4: C1-O2-C3-O4 68°; O2-C3-O4-C5 -179°; C3-O4-C5-O6 -1°; O4-C5-C7-C8 -3°; C7-C8-O9-C10 176° | 0.79

COCOC(=O)/C=C/S(C)(=O)=O

- 1: C1-O2-C3-O4 76°; O2-C3-O4-C5 -102°; C3-O4-C5-O6 0°; O4-C5-C7-C8 177°; C7-C8-S9-C10 -119° | 0.00
- 2: C1-O2-C3-O4 -71°; O2-C3-O4-C5 -178°; C3-O4-C5-O6 0°; O4-C5-C7-C8 176°; C7-C8-S9-C10 -118° | 0.17
- 3: C1-O2-C3-O4 70°; O2-C3-O4-C5 179°; C3-O4-C5-O6 0°; O4-C5-C7-C8 -180°; C7-C8-S9-C10 -117° | 0.34
- 4: C1-O2-C3-O4 72°; O2-C3-O4-C5 -177°; C3-O4-C5-O6 -1°; O4-C5-C7-C8 6°; C7-C8-S9-C10 -114° | 0.65
- 5: C1-O2-C3-O4 -71°; O2-C3-O4-C5 -176°; C3-O4-C5-O6 -1°; O4-C5-C7-C8 2°; C7-C8-S9-C10 -114° | 1.02